Tautomers (calculated, gas phase, 298.15 K, ±0.4 kcal/mol)

tautomer A	tautomer B	ΔH (A to B) (kcal/mol)	ΔG (A to B) (kcal/mol)
CCC=CO	CCCC=O	-9.0	-9.1
CC(CC#N)C(=O)OO	CC(CC#N)=C(O)OO	24.8	24.1
O=CCc1ccncc1	OC=Cc1ccncc1	4.9	5.7
O=CCc1ccncc1	O=CC=C1C=CNC=C1	9.5	10.3
NC(=O)NC=O	N=C(O)N=CO	28.4	28.3
NC(=O)NC=O	N=C(O)NC=O	15.1	15.6
NC(=O)NC=O	NC(O)=NC=O	10.6	10.9
NC(=O)NC=O	NC(=O)N=CO	8.6	8.8
C#CCC(=O)OC=C	C#CC=C(O)OC=C	17.0	17.0
COCC(=O)N(C)CF	COC=C(O)N(C)CF	20.1	20.3
NC=CCC=O	N=CCCC=O	-0.8	-1.4
NC=CCC=O	N=CCC=CO	9.4	8.6
NC=CCC=O	NC=CC=CO	3.3	3.9
N#CCCCCC(N)=O	N#CCCCCC(=N)O	13.0	12.8
N#CCCCCC(N)=O	N#CCCCC=C(N)O	22.3	22.0
OCc1nnc(O)s1	O=c1[nH]nc(CO)s1	-11.6	-12.0
C1N=NNC1C1CO1	C1NN=NC1C1CO1	1.8	1.4
N#CCOC(=O)CS	N#CCOC(O)=CS	20.3	20.9
N#CCOC(=O)CS	N#CCOC(O)C=S	24.9	25.5
O=C(F)CC(F)F	OC(F)=CC(F)F	21.4	22.0